## Conformers (computed, isolated molecules, atoms numbered as in the SMILES, hydrogens last, machine-learned potential, ±0.4 kJ/mol)

### NC(=O)C/C=C\C1CC1

conformer,shape,relative energy (kJ/mol)
1,H10-N1-C2-O3 174°; N1-C2-C4-C5 27°; C2-C4-C5-C6 -95°; C5-C6-C7-C8 147°,0.0
2,H10-N1-C2-O3 -5°; N1-C2-C4-C5 -24°; C2-C4-C5-C6 112°; C5-C6-C7-C8 -123°,8.3

### NC(=O)C/C=C\C=O

conformer,shape,relative energy (kJ/mol)
1,H9-N1-C2-O3 -172°; N1-C2-C4-C5 -90°; C2-C4-C5-C6 98°; C5-C6-C7-O8 -21°; hydrogen bond N1-H···O8 2.05 Å,0.0
2,H9-N1-C2-O3 2°; N1-C2-C4-C5 150°; C2-C4-C5-C6 -142°; C5-C6-C7-O8 -179°,13.1

15
NC(=O)C/C=C\C=O conformer 1, 0.0 kJ/mol
N 0.6851 -1.2599 -1.4539
C -0.6287 -0.9662 -1.3245
O -1.5295 -1.7130 -1.6522
C -0.8997 0.4064 -0.7086
C -0.9793 0.2824 0.7799
C 0.0015 0.5325 1.6629
C 1.3570 0.9845 1.3259
O 1.8956 0.8584 0.2409
H 1.3763 -0.6467 -1.0541
H 0.9353 -2.1809 -1.7634
H -1.8602 0.7333 -1.0978
H -0.1187 1.1047 -0.9985
H -1.9339 -0.0447 1.1737
H -0.2093 0.4436 2.7208
H 1.9086 1.4657 2.1488

15
NC(=O)C/C=C\C=O conformer 2, 13.1 kJ/mol
N 1.5228 1.3669 -1.7754
C 0.4037 0.6094 -1.6539
O -0.5042 0.6475 -2.4584
C 0.3940 -0.3355 -0.4598
C -1.0025 -0.5557 0.0312
C -1.4046 -0.6668 1.3051
C -0.5251 -0.5891 2.4754
O -0.9270 -0.7079 3.6136
H 1.5846 2.0020 -2.5499
H 2.2369 1.3755 -1.0745
H 0.7946 -1.2842 -0.8302
H 1.0678 0.0144 0.3184
H -1.7386 -0.6284 -0.7593
H -2.4503 -0.8311 1.5286
H 0.5478 -0.4170 2.2889

### NC(=O)C/C=C\CO

conformer,shape,relative energy (kJ/mol)
1,H9-N1-C2-O3 -1°; N1-C2-C4-C5 109°; C2-C4-C5-C6 82°; C5-C6-C7-O8 -1°; C6-C7-O8-H17 -61°; hydrogen bond O8-H···O3 1.84 Å,0.0
2,H9-N1-C2-O3 -179°; N1-C2-C4-C5 117°; C2-C4-C5-C6 86°; C5-C6-C7-O8 -92°; C6-C7-O8-H17 62°; hydrogen bond O8-H···O3 1.93 Å,1.1
3,H9-N1-C2-O3 170°; N1-C2-C4-C5 74°; C2-C4-C5-C6 -108°; C5-C6-C7-O8 75°; C6-C7-O8-H17 177°; hydrogen bond N1-H···O8 2.04 Å,5.1
4,H9-N1-C2-O3 -14°; N1-C2-C4-C5 -6°; C2-C4-C5-C6 79°; C5-C6-C7-O8 -101°; C6-C7-O8-H17 68°,12.3

17
NC(=O)C/C=C\CO conformer 1, 0.0 kJ/mol
N 0.1037 -0.2352 -2.7917
C -0.2752 -0.3745 -1.5019
O -1.4486 -0.2925 -1.1684
C 0.8361 -0.6174 -0.4979
C 1.0398 0.5957 0.3762
C 0.3364 0.9429 1.4564
C -0.8209 0.2521 2.1170
O -1.2629 -0.9389 1.5187
H -0.6038 -0.0700 -3.4843
H 1.0600 -0.3245 -3.0718
H 1.7652 -0.8561 -1.0142
H 0.5398 -1.4745 0.1007
H 1.8279 1.2686 0.0612
H 0.6184 1.8702 1.9459
H -0.5319 -0.0009 3.1391
H -1.6371 0.9806 2.2007
H -1.5469 -0.7256 0.6143

17
NC(=O)C/C=C\CO conformer 2, 1.1 kJ/mol
N -2.7616 0.0194 -0.5537
C -1.4125 0.0882 -0.6208
O -0.7969 -0.2989 -1.5995
C -0.7115 0.6749 0.5936
C 0.1888 -0.3480 1.2296
C 1.4519 -0.5876 0.8680
C 2.1830 0.1175 -0.2380
O 2.0579 -0.5754 -1.4658
H -3.2690 0.3442 0.2449
H -3.2599 -0.3652 -1.3355
H -1.4375 1.0444 1.3171
H -0.1388 1.5268 0.2301
H -0.2618 -0.9655 1.9971
H 1.9773 -1.3982 1.3582
H 1.8308 1.1492 -0.3363
H 3.2474 0.1564 -0.0154
H 1.1122 -0.5820 -1.6735

17
NC(=O)C/C=C\CO conformer 3, 5.1 kJ/mol
N 1.2303 1.6820 -0.2368
C 0.2246 1.6685 -1.1451
O -0.0937 2.6361 -1.8099
C -0.4863 0.3245 -1.2737
C -1.3600 0.0786 -0.0810
C -1.1162 -0.8032 0.8922
C 0.0770 -1.7076 0.9186
O 1.2308 -0.9305 1.2741
H 1.3583 0.9041 0.3923
H 1.6472 2.5696 -0.0246
H 0.2585 -0.4637 -1.3810
H -1.0830 0.3791 -2.1808
H -2.2348 0.7125 0.0003
H -1.7971 -0.8565 1.7311
H -0.0717 -2.5019 1.6503
H 0.2320 -2.1695 -0.0593
H 1.9841 -1.5221 1.3330

17
NC(=O)C/C=C\CO conformer 4, 12.3 kJ/mol
N -0.8050 0.0851 -1.6877
C -0.8609 1.2621 -0.9872
O -0.9238 2.3398 -1.5373
C -0.7703 1.1555 0.5323
C -0.7785 -0.2314 1.1094
C 0.2759 -1.0536 1.1507
C 1.6409 -0.7282 0.6183
O 1.8657 -1.3298 -0.6521
H -1.0370 0.1524 -2.6640
H -1.0291 -0.7715 -1.2116
H 0.1331 1.7004 0.8045
H -1.6027 1.7407 0.9190
H -1.7263 -0.5927 1.4910
H 0.1431 -2.0515 1.5508
H 2.4047 -1.1364 1.2763
H 1.7925 0.3515 0.5630
H 1.2775 -0.8923 -1.2753

### NC(=O)C/C=C/Cl

conformer,shape,relative energy (kJ/mol)
1,H8-N1-C2-O3 -170°; N1-C2-C4-C5 -106°; C2-C4-C5-C6 123°,0.0
2,H8-N1-C2-O3 5°; N1-C2-C4-C5 105°; C2-C4-C5-C6 11°,2.6
3,H8-N1-C2-O3 -172°; N1-C2-C4-C5 94°; C2-C4-C5-C6 109°,2.8

13
NC(=O)C/C=C/Cl conformer 1, 0.0 kJ/mol
N 0.5482 1.9919 0.6044
C -0.5690 1.3001 0.2547
O -1.5047 1.8122 -0.3243
C -0.5711 -0.1731 0.6290
C -0.3657 -1.0021 -0.6029
C 0.6341 -1.8691 -0.7162
Cl 0.8914 -2.8176 -2.1340
H 1.3622 1.5215 0.9485
H 0.6412 2.9315 0.2635
H 0.1892 -0.4015 1.3758
H -1.5516 -0.3807 1.0568
H -1.0608 -0.8581 -1.4197
H 1.3566 -2.0551 0.0645

13
NC(=O)C/C=C/Cl conformer 2, 2.6 kJ/mol
N -0.9137 1.8021 -0.4571
C -0.9200 0.6957 0.3319
O -1.0702 0.7564 1.5365
C -0.7152 -0.6184 -0.3927
C 0.6672 -1.1816 -0.2002
C 1.5443 -0.7247 0.6860
Cl 3.1166 -1.4174 0.8548
H -0.9546 2.7001 -0.0105
H -0.6812 1.7515 -1.4294
H -1.4522 -1.3226 -0.0045
H -0.9084 -0.5045 -1.4605
H 0.9409 -2.0208 -0.8265
H 1.3464 0.0841 1.3720

13
NC(=O)C/C=C/Cl conformer 3, 2.8 kJ/mol
N 2.1669 -0.6016 0.0719
C 0.9554 -0.7835 -0.5196
O 0.8325 -1.0135 -1.7038
C -0.2464 -0.6173 0.3989
C -0.7716 0.7846 0.3178
C -1.9306 1.0698 -0.2642
Cl -2.5340 2.6802 -0.3892
H 2.2624 -0.5329 1.0656
H 2.9895 -0.7163 -0.4912
H 0.0215 -0.8563 1.4296
H -1.0024 -1.3237 0.0642
H -0.1661 1.5847 0.7240
H -2.5770 0.3258 -0.7041

### NC(=O)C/C=C\Cl

conformer,shape,relative energy (kJ/mol)
1,H8-N1-C2-O3 169°; N1-C2-C4-C5 82°; C2-C4-C5-C6 -98°,0.0
2,H8-N1-C2-O3 174°; N1-C2-C4-C5 145°; C2-C4-C5-C6 -144°,2.3

13
NC(=O)C/C=C\Cl conformer 1, 0.0 kJ/mol
N -1.5368 -0.2750 1.0448
C -0.8639 0.8707 0.7535
O -1.3961 1.9610 0.7214
C 0.6192 0.6749 0.4648
C 0.8131 0.2441 -0.9561
C 0.9780 -1.0069 -1.3749
Cl 1.0062 -2.3685 -0.3031
H -1.1047 -1.1702 0.9035
H -2.5379 -0.2233 1.0965
H 1.1024 1.6324 0.6369
H 1.0368 -0.0675 1.1433
H 0.7839 1.0094 -1.7210
H 1.0999 -1.2811 -2.4097

13
NC(=O)C/C=C\Cl conformer 2, 2.3 kJ/mol
N 0.0048 1.0145 -2.1241
C -0.0265 1.1478 -0.7735
O 0.3046 2.1718 -0.2104
C -0.5564 -0.0594 -0.0185
C 0.1637 -0.2363 1.2761
C 0.4878 -1.3975 1.8336
Cl 0.1049 -2.9335 1.1336
H -0.1789 0.1389 -2.5718
H 0.3568 1.7813 -2.6670
H -0.5093 -0.9649 -0.6209
H -1.6135 0.1450 0.1746
H 0.4481 0.6679 1.7975
H 1.0139 -1.4756 2.7707

### NC(=O)C/C=C/O

conformer,shape,relative energy (kJ/mol)
1,H8-N1-C2-O3 174°; N1-C2-C4-C5 27°; C2-C4-C5-C6 -112°; C5-C6-O7-H14 176°,0.0
2,H8-N1-C2-O3 9°; N1-C2-C4-C5 108°; C2-C4-C5-C6 -121°; C5-C6-O7-H14 -1°,0.7
3,H8-N1-C2-O3 166°; N1-C2-C4-C5 84°; C2-C4-C5-C6 12°; C5-C6-O7-H14 -2°,6.2
4,H8-N1-C2-O3 6°; N1-C2-C4-C5 126°; C2-C4-C5-C6 -125°; C5-C6-O7-H14 179°,7.9

14
NC(=O)C/C=C/O conformer 1, 0.0 kJ/mol
N -1.7588 0.6791 -0.6617
C -1.1027 -0.2313 -1.4247
O -1.5355 -0.6343 -2.4865
C 0.2521 -0.6784 -0.8911
C 0.4240 -0.5961 0.5919
C 1.2533 0.2714 1.1674
O 1.3856 0.3472 2.5235
H -1.4205 0.9271 0.2484
H -2.6630 0.9887 -0.9657
H 0.9977 -0.0566 -1.3920
H 0.3940 -1.6939 -1.2565
H -0.1491 -1.2649 1.2227
H 1.8590 0.9554 0.5838
H 2.0639 0.9865 2.7405

14
NC(=O)C/C=C/O conformer 2, 0.7 kJ/mol
N 1.2391 0.0325 2.0009
C 0.5713 0.9181 1.2121
O -0.0599 1.8507 1.6677
C 0.6596 0.6650 -0.2818
C -0.6542 0.1511 -0.7891
C -0.7759 -1.0271 -1.3973
O -1.9283 -1.5741 -1.8714
H 1.0898 0.0899 2.9921
H 1.6114 -0.8156 1.6204
H 1.4574 -0.0390 -0.5202
H 0.9001 1.6227 -0.7432
H -1.5243 0.7755 -0.6206
H 0.0684 -1.6769 -1.5815
H -2.6546 -0.9727 -1.6881

14
NC(=O)C/C=C/O conformer 3, 6.2 kJ/mol
N -1.6636 0.5510 -1.1910
C -0.6049 -0.2999 -1.3182
O -0.7309 -1.4328 -1.7375
C 0.7332 0.2786 -0.9048
C 0.9794 0.1750 0.5775
C 0.2464 -0.5646 1.4079
O 0.4502 -0.7002 2.7468
H -1.5704 1.3927 -0.6548
H -2.5816 0.1599 -1.3032
H 1.4990 -0.2635 -1.4579
H 0.7864 1.3254 -1.2103
H 1.8317 0.7214 0.9675
H -0.6018 -1.1495 1.0812
H 1.2270 -0.1936 2.9967

14
NC(=O)C/C=C/O conformer 4, 7.9 kJ/mol
N 1.9092 -1.1344 1.1384
C 1.5115 0.0815 0.6744
O 1.8347 1.1204 1.2138
C 0.6612 0.0607 -0.5838
C -0.6207 0.8025 -0.3692
C -1.8082 0.2502 -0.5966
O -2.9701 0.9410 -0.3931
H 2.4091 -1.1629 2.0084
H 1.5345 -1.9837 0.7651
H 0.4643 -0.9598 -0.9149
H 1.2575 0.5494 -1.3574
H -0.5587 1.8185 -0.0043
H -1.9120 -0.7671 -0.9565
H -3.7122 0.3836 -0.6241